**Effects of one substituent (calculated, gas phase, 298.15 K, machine-learned potential, ±0.6 kcal/mol)**

Bond dissociation enthalpy

substituent: molecule, product, bond dissociation enthalpy (kcal/mol)
- 4-methoxyphenyl: COc1ccc(-c2c[nH]c3ccccc23)cc1, COc1ccc(-c2[c][nH]c3ccccc23)cc1 + [H], 119.1
- propargyl: C#CCc1c[nH]c2ccccc12, C#CCc1[c][nH]c2ccccc12 + [H], 119.3
- trifluoromethyl: FC(F)(F)c1c[nH]c2ccccc12, FC(F)(F)c1[c][nH]c2ccccc12 + [H], 120.7
- dimethylamino: CN(C)c1c[nH]c2ccccc12, CN(C)c1[c][nH]c2ccccc12 + [H], 109.8
- acetoxy: CC(=O)Oc1c[nH]c2ccccc12, CC(=O)Oc1[c][nH]c2ccccc12 + [H], 120.0
- 2-oxopropyl: CC(=O)Cc1c[nH]c2ccccc12, CC(=O)Cc1[c][nH]c2ccccc12 + [H], 119.2
- methylsulfinyl: CS(=O)c1c[nH]c2ccccc12, CS(=O)c1[c][nH]c2ccccc12 + [H], 120.6
- mercapto: Sc1c[nH]c2ccccc12, Sc1[c][nH]c2ccccc12 + [H], 118.6
- cyano: N#Cc1c[nH]c2ccccc12, N#Cc1[c][nH]c2ccccc12 + [H], 120.6
- ethyl: CCc1c[nH]c2ccccc12, CCc1[c][nH]c2ccccc12 + [H], 118.9
- hydroxymethyl: OCc1c[nH]c2ccccc12, OCc1[c][nH]c2ccccc12 + [H], 119.2
- methoxy: COc1c[nH]c2ccccc12, COc1[c][nH]c2ccccc12 + [H], 114.3
- 4-nitrophenyl: O=[N+]([O-])c1ccc(-c2c[nH]c3ccccc23)cc1, O=[N+]([O-])c1ccc(-c2[c][nH]c3ccccc23)cc1 + [H], 119.2
- carboxy: O=C(O)c1c[nH]c2ccccc12, O=C(O)c1[c][nH]c2ccccc12 + [H], 120.3
- cyanomethyl: N#CCc1c[nH]c2ccccc12, N#CCc1[c][nH]c2ccccc12 + [H], 119.5
- 4-fluorophenyl: Fc1ccc(-c2c[nH]c3ccccc23)cc1, Fc1ccc(-c2[c][nH]c3ccccc23)cc1 + [H], 119.2
- 4-cyanophenyl: N#Cc1ccc(-c2c[nH]c3ccccc23)cc1, N#Cc1ccc(-c2[c][nH]c3ccccc23)cc1 + [H], 119.2
- amino: Nc1c[nH]c2ccccc12, Nc1[c][nH]c2ccccc12 + [H], 110.5
- methylsulfonyl: CS(=O)(=O)c1c[nH]c2ccccc12, CS(=O)(=O)c1[c][nH]c2ccccc12 + [H], 121.5
- propynyl: CC#Cc1c[nH]c2ccccc12, CC#Cc1[c][nH]c2ccccc12 + [H], 119.9
- tert-butyl: CC(C)(C)c1c[nH]c2ccccc12, CC(C)(C)c1[c][nH]c2ccccc12 + [H], 118.6
- oxiranyl: c1ccc2c(C3CO3)c[nH]c2c1, [c]1[nH]c2ccccc2c1C1CO1 + [H], 120.1
- fluoromethyl: FCc1c[nH]c2ccccc12, FCc1[c][nH]c2ccccc12 + [H], 119.4
- aminomethyl: NCc1c[nH]c2ccccc12, NCc1[c][nH]c2ccccc12 + [H], 119.1
- silyl: [SiH3]c1c[nH]c2ccccc12, [SiH3]c1[c][nH]c2ccccc12 + [H], 118.5
- cyclobutyl: c1ccc2c(C3CCC3)c[nH]c2c1, [c]1[nH]c2ccccc2c1C1CCC1 + [H], 118.9
- hydroxy: Oc1c[nH]c2ccccc12, Oc1[c][nH]c2ccccc12 + [H], 112.4
- dimethylphosphino: CP(C)c1c[nH]c2ccccc12, CP(C)c1[c][nH]c2ccccc12 + [H], 119.1
- phenyl: c1ccc(-c2c[nH]c3ccccc23)cc1, [c]1[nH]c2ccccc2c1-c1ccccc1 + [H], 119.2
- acetyl: CC(=O)c1c[nH]c2ccccc12, CC(=O)c1[c][nH]c2ccccc12 + [H], 118.7
- 4-chlorophenyl: Clc1ccc(-c2c[nH]c3ccccc23)cc1, Clc1ccc(-c2[c][nH]c3ccccc23)cc1 + [H], 119.2
- chloro: Clc1c[nH]c2ccccc12, Clc1[c][nH]c2ccccc12 + [H], 120.8
- trifluoromethoxy: FC(F)(F)Oc1c[nH]c2ccccc12, FC(F)(F)Oc1[c][nH]c2ccccc12 + [H], 121.1
- chloromethyl: ClCc1c[nH]c2ccccc12, ClCc1[c][nH]c2ccccc12 + [H], 119.4
- vinyl: C=Cc1c[nH]c2ccccc12, C=Cc1[c][nH]c2ccccc12 + [H], 119.3
- benzyl: c1ccc(Cc2c[nH]c3ccccc23)cc1, [c]1[nH]c2ccccc2c1Cc1ccccc1 + [H], 119.2
- isopropyl: CC(C)c1c[nH]c2ccccc12, CC(C)c1[c][nH]c2ccccc12 + [H], 119.1
- nitro: O=[N+]([O-])c1c[nH]c2ccccc12, O=[N+]([O-])c1[c][nH]c2ccccc12 + [H], 121.9
- allyl: C=CCc1c[nH]c2ccccc12, C=CCc1[c][nH]c2ccccc12 + [H], 119.1
- trimethylsilyl: C[Si](C)(C)c1c[nH]c2ccccc12, C[Si](C)(C)c1[c][nH]c2ccccc12 + [H], 118.0

- vinyl: C=Cc1c[nH]c2cc(C(C)C)ccc12, C=Cc1c[nH]c2cc(C(C)C)[c]cc12 + [H], 112.3
- formyl: CC(C)c1ccc2c(C=O)c[nH]c2c1, CC(C)c1[c]cc2c(C=O)c[nH]c2c1 + [H], 112.3
- isopropyl: CC(C)c1ccc2c(C(C)C)c[nH]c2c1, CC(C)c1[c]cc2c(C(C)C)c[nH]c2c1 + [H], 112.5
- nitro: CC(C)c1ccc2c([N+](=O)[O-])c[nH]c2c1, CC(C)c1[c]cc2c([N+](=O)[O-])c[nH]c2c1 + [H], 112.5
- ethynyl: C#Cc1c[nH]c2cc(C(C)C)ccc12, C#Cc1c[nH]c2cc(C(C)C)[c]cc12 + [H], 112.4
- ethyl: CCc1c[nH]c2cc(C(C)C)ccc12, CCc1c[nH]c2cc(C(C)C)[c]cc12 + [H], 112.3
- cyano: CC(C)c1ccc2c(C#N)c[nH]c2c1, CC(C)c1[c]cc2c(C#N)c[nH]c2c1 + [H], 112.6
- phenyl: CC(C)c1ccc2c(-c3ccccc3)c[nH]c2c1, CC(C)c1[c]cc2c(-c3ccccc3)c[nH]c2c1 + [H], 112.2
- H: CC(C)c1ccc2cc[nH]c2c1, CC(C)c1[c]cc2cc[nH]c2c1 + [H], 112.3
- amino: CC(C)c1ccc2c(N)c[nH]c2c1, CC(C)c1[c]cc2c(N)c[nH]c2c1 + [H], 112.4
- bromo: CC(C)c1ccc2c(Br)c[nH]c2c1, CC(C)c1[c]cc2c(Br)c[nH]c2c1 + [H], 112.5
- methylthio: CSc1c[nH]c2cc(C(C)C)ccc12, CSc1c[nH]c2cc(C(C)C)[c]cc12 + [H], 112.3
- mercapto: CC(C)c1ccc2c(S)c[nH]c2c1, CC(C)c1[c]cc2c(S)c[nH]c2c1 + [H], 112.3
- chloro: CC(C)c1ccc2c(Cl)c[nH]c2c1, CC(C)c1[c]cc2c(Cl)c[nH]c2c1 + [H], 112.5
- carbamoyl: CC(C)c1ccc2c(C(N)=O)c[nH]c2c1, CC(C)c1[c]cc2c(C(N)=O)c[nH]c2c1 + [H], 112.4
- methylsulfonyl: CC(C)c1ccc2c(S(C)(=O)=O)c[nH]c2c1, CC(C)c1[c]cc2c(S(C)(=O)=O)c[nH]c2c1 + [H], 112.5
- trifluoromethyl: CC(C)c1ccc2c(C(F)(F)F)c[nH]c2c1, CC(C)c1[c]cc2c(C(F)(F)F)c[nH]c2c1 + [H], 112.5
- tert-butyl: CC(C)c1ccc2c(C(C)(C)C)c[nH]c2c1, CC(C)c1[c]cc2c(C(C)(C)C)c[nH]c2c1 + [H], 112.2
- acetamido: CC(=O)Nc1c[nH]c2cc(C(C)C)ccc12, CC(=O)Nc1c[nH]c2cc(C(C)C)[c]cc12 + [H], 112.6
- dimethylamino: CC(C)c1ccc2c(N(C)C)c[nH]c2c1, CC(C)c1[c]cc2c(N(C)C)c[nH]c2c1 + [H], 112.8
- hydroxymethyl: CC(C)c1ccc2c(CO)c[nH]c2c1, CC(C)c1[c]cc2c(CO)c[nH]c2c1 + [H], 112.3
- methoxy: COc1c[nH]c2cc(C(C)C)ccc12, COc1c[nH]c2cc(C(C)C)[c]cc12 + [H], 112.5
- acetoxy: CC(=O)Oc1c[nH]c2cc(C(C)C)ccc12, CC(=O)Oc1c[nH]c2cc(C(C)C)[c]cc12 + [H], 112.5
- methoxycarbonyl: COC(=O)c1c[nH]c2cc(C(C)C)ccc12, COC(=O)c1c[nH]c2cc(C(C)C)[c]cc12 + [H], 112.2
- fluoro: CC(C)c1ccc2c(F)c[nH]c2c1, CC(C)c1[c]cc2c(F)c[nH]c2c1 + [H], 112.6
- methyl: Cc1c[nH]c2cc(C(C)C)ccc12, Cc1c[nH]c2cc(C(C)C)[c]cc12 + [H], 112.3
- acetyl: CC(=O)c1c[nH]c2cc(C(C)C)ccc12, CC(=O)c1c[nH]c2cc(C(C)C)[c]cc12 + [H], 112.2
- carboxy: CC(C)c1ccc2c(C(=O)O)c[nH]c2c1, CC(C)c1[c]cc2c(C(=O)O)c[nH]c2c1 + [H], 112.3
- aminomethyl: CC(C)c1ccc2c(CN)c[nH]c2c1, CC(C)c1[c]cc2c(CN)c[nH]c2c1 + [H], 112.3
- cyclopropyl: CC(C)c1ccc2c(C3CC3)c[nH]c2c1, CC(C)c1[c]cc2c(C3CC3)c[nH]c2c1 + [H], 112.2

Deprotonation enthalpy

substituent: molecule, product, deprotonation enthalpy (kcal/mol)
- vinyl: C=CC(=O)Cc1ccc(N)cc1, C=CC(=O)[CH-]c1ccc(N)cc1, 348.4
- propynyl: CC#CC(=O)Cc1ccc(N)cc1, CC#CC(=O)[CH-]c1ccc(N)cc1, 348.6
- dimethylamino: CN(C)C(=O)Cc1ccc(N)cc1, CN(C)C(=O)[CH-]c1ccc(N)cc1, 361.7
- allyl: C=CCC(=O)Cc1ccc(N)cc1, C=CCC(=O)[CH-]c1ccc(N)cc1, 350.5
- mercapto: Nc1ccc(CC(=O)S)cc1, Nc1ccc([CH-]C(=O)S)cc1, 346.4
- hydroxymethyl: Nc1ccc(CC(=O)CO)cc1, Nc1ccc([CH-]C(=O)CO)cc1, 345.4
- phenyl: Nc1ccc(CC(=O)c2ccccc2)cc1, Nc1ccc([CH-]C(=O)c2ccccc2)cc1, 348.5
- acetyl: CC(=O)C(=O)Cc1ccc(N)cc1, CC(=O)C(=O)[CH-]c1ccc(N)cc1, 342.1
- methylthio: CSC(=O)Cc1ccc(N)cc1, CSC(=O)[CH-]c1ccc(N)cc1, 349.4
- H: Nc1ccc(CC=O)cc1, Nc1ccc([CH-]C=O)cc1, 351.0